**Computed geometry of CC(=O)C/C=C/CS, C6H10OS (gas phase, Å, at the energy minimum)**

18
C6H10OS
C -0.2211 -1.0689 3.0243
H 1.0022 1.3432 -3.4078
O -1.7153 -0.9689 1.1722
H -1.6805 2.3149 -1.8288
C 0.1613 1.1455 -2.7434
C 0.1830 -0.3527 -0.7621
H 0.5834 -1.7915 3.1592
C 0.6217 0.7405 -1.3856
H -0.5381 -0.9956 -1.2530
H -0.4543 0.3709 -3.1950
H 1.1368 -1.6993 0.6065
S -0.7578 2.7179 -2.7091
H 1.3157 1.4102 -0.8886
H -1.0969 -1.3687 3.5906
H 1.2915 -0.0142 1.0415
C -0.5718 -0.9295 1.5659
H 0.1408 -0.1097 3.3967
C 0.5995 -0.7442 0.6163

Rotational constants (GHz): 4.031, 0.599, 0.566